**Computed bonds broken and formed (gas phase, 298.15 K, bond dissociation enthalpies in kJ/mol, from a machine-learned potential, ±2 kJ/mol)**

CS(=O)(=O)c1cccc(S(C)(=O)=O)c1 + C → Cc1cc(S(C)(=O)=O)cc(S(C)(=O)=O)c1 + [H][H]; broken C-H in CS(=O)(=O)c1cccc(S(C)(=O)=O)c1 475.7, C-H in C 438.0; formed C-C in Cc1cc(S(C)(=O)=O)cc(S(C)(=O)=O)c1 439.1, H-H in [H][H] 435.4; ΔH 913.7 - 874.5 = 39.2 kJ/mol

CS(=O)(=O)c1cccc([N+](=O)[O-])c1 + S → CS(=O)(=O)c1cccc(S)c1 + O=[NH+][O-]; broken C-N in CS(=O)(=O)c1cccc([N+](=O)[O-])c1 299.8, S-H in S 380.5; formed C-S in CS(=O)(=O)c1cccc(S)c1 367.8, N-H in O=[NH+][O-] 294.5; ΔH 680.3 - 662.3 = 18.0 kJ/mol